Distorted molecules, calculated positions (Å) and forces (meV/Å, ±9). Atoms in the order of the SMILES, hydrogens last

C=C[C@@H](Br)O/C=C/F

Energy above the relaxed shape: 108 meV

Positions:
C1 -0.855 2.273 -0.767
C2 -0.878 1.606 0.350
C3 -0.366 0.208 0.497
Br4 -1.849 -0.916 1.142
O5 0.109 -0.222 -0.706
C6 0.959 -1.297 -0.688
C7 1.196 -2.155 0.295
F8 2.076 -3.145 0.160
H9 -1.247 3.304 -0.801
H10 -0.437 1.851 -1.666
H11 -1.294 2.039 1.255
H12 0.371 0.132 1.294
H13 1.414 -1.525 -1.660
H14 0.774 -2.098 1.297

Forces:
C1 -154 1660 -1432
C2 -214 -924 1758
C3 -178 778 243
Br4 -228 -163 96
O5 637 -687 -228
C6 332 -688 -1226
C7 -580 719 1337
F8 191 -210 -373
H9 277 -732 -45
H10 -47 31 -83
H11 56 -106 -77
H12 88 -68 -33
H13 -279 498 381
H14 100 -108 -320

C=C(C)C(=C=O)Cc1ccc(Cl)cc1

Energy above the relaxed shape: 1833 meV

Positions:
C1 -1.640 2.853 -1.049
C2 -1.923 1.547 -0.996
C3 -3.258 0.969 -1.539
C4 -0.967 0.527 -0.440
C5 -1.281 -0.741 -0.530
O6 -1.485 -1.872 -0.564
C7 0.417 0.978 0.036
C8 1.174 -0.220 0.609
C9 1.091 -0.647 1.860
C10 1.872 -1.764 2.337
C11 2.599 -2.406 1.373
Cl12 3.525 -3.745 1.977
C13 2.741 -2.011 0.189
C14 2.047 -0.833 -0.374
H15 -0.720 3.282 -0.589
H16 -2.312 3.576 -1.380
H17 -3.851 1.764 -1.928
H18 -3.784 0.481 -0.807
H19 -2.982 0.304 -2.380
H20 0.904 1.532 -0.679
H21 0.177 1.724 0.964
H22 0.408 -0.106 2.569
H23 1.852 -1.980 3.354
H24 3.378 -2.544 -0.549
H25 2.070 -0.509 -1.371

Forces:
C1 1889 -374 1421
C2 -610 -1219 63
C3 3091 1218 -1741
C4 -194 2253 -858
C5 656 464 213
O6 -509 -1297 -87
C7 -2983 -587 5144
C8 1584 1730 -5977
C9 -40 -1528 4334
C10 -2393 3091 -1893
C11 278 -2648 7416
Cl12 323 -553 -124
C13 504 3771 -10621
C14 -488 -2424 5357
H15 -665 -585 -533
H16 -1165 804 -703
H17 -455 562 -290
H18 -1181 -1391 1708
H19 -453 84 481
H20 1305 971 -1714
H21 667 -1432 -2089
H22 826 -593 -646
H23 68 -739 1326
H24 -377 216 866
H25 325 207 -1052

C=C[C@H](C[C@H](C=C)C1CCC1)[C@H]1CO1

Energy above the relaxed shape: 2487 meV

Positions:
C1 -3.342 -1.120 1.754
C2 -2.310 -2.074 1.490
C3 -0.976 -1.589 0.781
C4 -0.916 -0.108 0.574
C5 0.486 0.368 0.113
C6 1.584 0.108 1.092
C7 2.817 -0.559 0.799
C8 0.507 1.858 -0.210
C9 -0.402 2.311 -1.415
C10 0.709 3.364 -1.777
C11 1.780 2.481 -0.929
C12 -0.873 -2.359 -0.430
C13 0.421 -3.011 -0.796
O14 -0.664 -3.758 -0.326
H15 -3.323 -0.105 1.678
H16 -4.232 -1.520 2.239
H17 -2.351 -3.021 1.705
H18 -0.196 -1.900 1.493
H19 -1.096 0.425 1.525
H20 -1.605 0.279 -0.124
H21 0.710 -0.210 -0.878
H22 1.439 0.467 2.204
H23 2.938 -0.991 -0.197
H24 3.492 -0.661 1.556
H25 0.226 2.377 0.617
H26 -0.451 1.645 -2.125
H27 -1.346 2.762 -1.161
H28 0.583 4.313 -1.212
H29 0.896 3.520 -2.803
H30 2.447 2.983 -0.436
H31 2.188 1.726 -1.616
H32 -1.588 -2.095 -1.208
H33 0.608 -3.187 -1.856
H34 1.291 -2.952 -0.208

Forces:
C1 1823 -6255 532
C2 -968 9710 -1486
C3 -1993 -637 3253
C4 1914 992 1210
C5 580 -964 -1665
C6 3111 -1720 1329
C7 -5713 2117 -1135
C8 484 -1450 -3333
C9 1941 4524 4154
C10 425 -722 2574
C11 -5989 -2694 -3894
C12 1375 -847 -2014
C13 -1163 397 -2110
O14 -612 -742 961
H15 544 2459 -697
H16 110 103 -137
H17 -639 -5106 1125
H18 127 139 -358
H19 -172 -346 -198
H20 -1072 122 -879
H21 -90 953 1579
H22 218 -550 -2294
H23 254 207 409
H24 1890 -382 1603
H25 -578 1727 2520
H26 -508 -3791 -3704
H27 -487 -175 -6
H28 -151 -528 -650
H29 297 349 -1087
H30 3827 2563 2932
H31 182 202 423
H32 243 3 -99
H33 101 135 148
H34 689 205 993

C=C[C@H](C[C@H](C=C)P(C)C)[N+](=O)[O-]

Energy above the relaxed shape: 388 meV

Positions:
C1 1.084 4.084 -0.166
C2 0.785 2.973 -0.837
C3 0.014 1.847 -0.230
C4 0.791 0.536 -0.234
C5 0.000 -0.633 0.361
C6 -0.269 -0.412 1.816
C7 -1.484 -0.316 2.357
P8 0.961 -2.216 0.140
C9 0.844 -2.384 -1.688
C10 -0.355 -3.406 0.608
N11 -1.247 1.643 -1.040
O12 -1.122 1.303 -2.104
O13 -2.315 1.850 -0.488
H14 0.752 4.231 0.852
H15 1.672 4.868 -0.619
H16 1.113 2.830 -1.860
H17 -0.343 2.099 0.765
H18 1.703 0.699 0.344
H19 1.087 0.323 -1.262
H20 -0.950 -0.746 -0.172
H21 0.607 -0.327 2.453
H22 -2.376 -0.385 1.749
H23 -1.612 -0.158 3.418
H24 -0.161 -2.166 -2.056
H25 1.555 -1.725 -2.183
H26 1.102 -3.409 -1.955
H27 -0.553 -3.336 1.676
H28 -0.011 -4.417 0.389
H29 -1.281 -3.220 0.062

Forces:
C1 9 -25 -48
C2 -15 14 36
C3 59 118 450
C4 -22 56 -14
C5 31 -13 -20
C6 -38 12 60
C7 49 -22 -35
P8 -11 -7 0
C9 -21 8 -20
C10 -16 15 20
N11 -497 2309 7272
O12 1061 -2701 -8478
O13 -662 251 761
H14 -1 -3 12
H15 -9 2 3
H16 18 11 -8
H17 61 10 21
H18 -11 -8 -19
H19 15 -16 6
H20 -16 1 4
H21 -1 -1 -11
H22 -11 11 -7
H23 -5 1 16
H24 18 -15 14
H25 0 -8 3
H26 2 10 1
H27 7 0 -24
H28 3 -7 1
H29 8 -2 4